Bond dissociation enthalpy by substituent, computed (isolated molecules, 298.15 K, ±0.5 kcal/mol):

| substituent | molecule | product | bond dissociation enthalpy (kcal/mol) |
| --- | --- | --- | --- |
| vinyl | C=CCN(C=O)CC(F)F | C=CC[N]CC(F)F + [CH]=O | 95.0 |
| hydroxy | O=CN(CO)CC(F)F | [CH]=O + OC[N]CC(F)F | 95.1 |
| carboxymethyl | O=CN(CCC(=O)O)CC(F)F | [CH]=O + O=C(O)CC[N]CC(F)F | 94.0 |
| fluoro | O=CN(CF)CC(F)F | [CH]=O + FC[N]CC(F)F | 93.7 |
| propargyl | C#CCCN(C=O)CC(F)F | C#CCC[N]CC(F)F + [CH]=O | 94.8 |
| H | CN(C=O)CC(F)F | C[N]CC(F)F + [CH]=O | 94.0 |